Isomers, computed (isolated molecules, 298.15 K):

C5H4F3NO (±0.2 kcal/mol):

{"isomer": "O=C/C=C\\C=N\\C(F)(F)F", "relative_enthalpy_kcal_per_mol": 0.0}
{"isomer": "O=C/C=C/C=N\\C(F)(F)F", "relative_enthalpy_kcal_per_mol": 0.4}
{"isomer": "O=C/C=C\\C=N/C(F)(F)F", "relative_enthalpy_kcal_per_mol": 3.9}

C14H20F3N3O2 (±0.3 kcal/mol):

{"isomer": "CC(=O)N[C@H]1CC[C@H]2CC[C@H](C#N)[C@H]2N1[C@@H](C)OC(F)(F)F", "relative_enthalpy_kcal_per_mol": 0.0}
{"isomer": "CC(=O)N[C@H]1CC[C@@H]2CC[C@H](C#N)[C@H]2N1[C@H](C)OC(F)(F)F", "relative_enthalpy_kcal_per_mol": 1.2}
{"isomer": "CC(=O)N[C@H]1CC[C@H]2CC[C@H](C#N)[C@@H]2N1[C@@H](C)OC(F)(F)F", "relative_enthalpy_kcal_per_mol": 1.5}
{"isomer": "CC(=O)N[C@H]1CC[C@@H]2CC[C@H](C#N)[C@@H]2N1[C@H](C)OC(F)(F)F", "relative_enthalpy_kcal_per_mol": 2.5}

C8H9NO (±0.5 kcal/mol):

{"isomer": "N/C=C\\Oc1ccccc1", "relative_enthalpy_kcal_per_mol": 0.0}
{"isomer": "N#C[C@H]1C[C@H]1/C=C/[C@@H]1CO1", "relative_enthalpy_kcal_per_mol": 46.0}
{"isomer": "c1ccc(ON2CC2)cc1", "relative_enthalpy_kcal_per_mol": 46.2}

C9H20N2O (±0.2 kcal/mol):

{"isomer": "NC[C@H]1CC[C@@H](CO)[C@@H](CN)C1", "relative_enthalpy_kcal_per_mol": 0.0}
{"isomer": "NC[C@H]1CC[C@H](CO)[C@@H](CN)C1", "relative_enthalpy_kcal_per_mol": 0.9}
{"isomer": "NC[C@H]1CC[C@@H](CO)[C@H](CN)C1", "relative_enthalpy_kcal_per_mol": 3.0}
{"isomer": "NC[C@H]1CC[C@H](CO)[C@H](CN)C1", "relative_enthalpy_kcal_per_mol": 3.0}

C6H10O4S (±0.2 kcal/mol):

{"isomer": "C[S@](=O)CO/C=C\\CC(=O)O", "relative_enthalpy_kcal_per_mol": 0.0}
{"isomer": "C[S@](=O)CO/C=C/CC(=O)O", "relative_enthalpy_kcal_per_mol": 3.1}

C16H21NO2 (±0.3 kcal/mol):

{"isomer": "CCN1CC[C@H]2C[C@H](C(=O)c3ccccc3)OC[C@H]21", "relative_enthalpy_kcal_per_mol": 0.0}
{"isomer": "CCN1CC[C@H]2C[C@@H](C(=O)c3ccccc3)OC[C@@H]21", "relative_enthalpy_kcal_per_mol": 0.6}
{"isomer": "CCN1CC[C@H]2C[C@@H](C(=O)c3ccccc3)OC[C@H]21", "relative_enthalpy_kcal_per_mol": 0.8}
{"isomer": "CCN1CC[C@H]2C[C@H](C(=O)c3ccccc3)OC[C@@H]21", "relative_enthalpy_kcal_per_mol": 0.8}